Calculated reaction enthalpies from bond strengths (gas phase, 298.15 K, bond dissociation enthalpies in kcal/mol, machine-learned potential, ±0.6 kcal/mol):

NC(=O)c1cccnc1[N+](=O)[O-] + BrBr -> Br + NC(=O)c1cc(Br)cnc1[N+](=O)[O-]; broken H-C in NC(=O)c1cccnc1[N+](=O)[O-] 114.6, Br-Br in BrBr 46.0; formed H-Br in Br 87.2, C-Br in NC(=O)c1cc(Br)cnc1[N+](=O)[O-] 81.6; ΔH 160.6 - 168.8 = -8.2 kcal/mol